A relaxed molecule: calculated positions (Å); atoms in the order of the SMILES, hydrogens last

**CC(C)(C)CN(C=O)C[SiH3]**

atom x y z
C1 -1.93 1.12 -0.18
C2 -1.44 -0.32 -0.25
C3 -2.61 -1.28 -0.02
C4 -0.83 -0.58 -1.63
C5 -0.42 -0.59 0.87
N6 0.83 0.15 0.79
C7 0.96 1.32 1.44
O8 1.99 1.98 1.44
C9 1.99 -0.44 0.15
Si10 3.52 0.66 -0.09
H11 -1.12 1.83 -0.33
H12 -2.68 1.30 -0.95
H13 -2.39 1.33 0.79
H14 -2.29 -2.32 -0.09
H15 -3.38 -1.12 -0.78
H16 -3.06 -1.12 0.96
H17 -1.60 -0.46 -2.40
H18 -0.03 0.12 -1.84
H19 -0.44 -1.59 -1.71
H20 -0.16 -1.65 0.88
H21 -0.90 -0.37 1.83
H22 0.06 1.65 1.96
H23 2.30 -1.32 0.73
H24 1.71 -0.81 -0.84
H25 4.33 -0.23 -0.96
H26 3.25 1.87 -0.89
H27 4.33 0.89 1.11

Bonds of each atom but hydrogen, with their lengths:
C1: C2 1.52, H11 1.09, H12 1.09, H13 1.09
C2: C1 1.52, C3 1.53, C4 1.53, C5 1.54
C3: C2 1.53, H14 1.09, H15 1.09, H16 1.09
C4: C2 1.53, H17 1.10, H18 1.08, H19 1.09
C5: C2 1.54, N6 1.45, H20 1.09, H21 1.10
N6: C5 1.45, C7 1.34, C9 1.45
C7: N6 1.34, O8 1.22, H22 1.09
O8: C7 1.22
C9: N6 1.45, Si10 1.90, H23 1.10, H24 1.09
Si10: C9 1.90, H25 1.48, H26 1.48, H27 1.47

Double bond: C7=O8

Angles: C1–C2–C3 110°, C1–C2–C4 109°, C1–C2–C5 110°, C3–C2–C4 109°, C3–C2–C5 107°, C4–C2–C5 111°, C2–C5–N6 116°, C5–N6–C7 120°, C5–N6–C9 120°, C7–N6–C9 119°, N6–C7–O8 123°, N6–C9–Si10 118°